Geometry and vibrations of CC(=O)N[C@@H]1Cc2c(F)cccc2O1, C10H10FNO2 (computed, gas phase, Å, at the energy minimum)

24
CC(=O)N[C@@H]1Cc2c(F)cccc2O1
C -0.541 -0.823 3.866
H -1.576 -0.640 3.589
F 1.723 2.618 -1.548
H 1.065 -2.191 0.393
C -0.200 2.149 -2.827
H -1.947 1.550 -3.901
C 0.533 -1.254 0.259
H 2.387 -0.471 -0.576
H -0.485 -1.701 4.504
H 1.704 0.522 0.712
C -1.234 1.270 -3.139
H -0.096 3.100 -3.326
O 1.554 -1.254 2.784
H -2.175 -0.639 -2.727
H -0.165 0.025 4.433
O -0.421 -1.420 -0.794
C -1.374 0.044 -2.490
C 1.457 -0.095 -0.148
N -0.231 -0.953 1.454
C 0.614 0.583 -1.185
C -0.436 -0.258 -1.521
C 0.715 1.785 -1.849
C 0.358 -1.036 2.675
H -1.230 -0.911 1.360

Vibrational wavenumbers, cm⁻¹: 33, 42, 57, 79, 143, 185, 232, 247, 258, 329, 360, 412, 481, 496, 509, 522, 602, 607, 617, 644, 683, 713, 785, 793, 846, 881, 912, 968, 977, 1009, 1017, 1034, 1051, 1061, 1070, 1133, 1167, 1197, 1220, 1257, 1268, 1286, 1302, 1355, 1360, 1396, 1408, 1481, 1485, 1486, 1500, 1527, 1533, 1654, 1678, 1741, 3060, 3070, 3120, 3142, 3147, 3148, 3198, 3220, 3225, 3653
Zero-point energy: 5.088 eV
Entropy at 298.15 K (vibrations below 60 cm^-1 counted as 60): 465.9 J/(mol K)
Rotational constants (GHz): 1.379, 0.410, 0.358